# Calculated conformers (gas phase, atoms numbered as in the SMILES, hydrogens last, ±0.4 kJ/mol)

## O=C(CC(F)F)OCC(F)(F)F

| conformer | shape | relative energy (kJ/mol) |
| --- | --- | --- |
| 1 | O1-C2-C3-C4 30°; C2-C3-C4-F5 -172°; O1-C2-O7-C8 1°; C2-O7-C8-C9 178°; O7-C8-C9-F10 60° | 0.00 |
| 2 | O1-C2-C3-C4 132°; C2-C3-C4-F5 -177°; O1-C2-O7-C8 -1°; C2-O7-C8-C9 174°; O7-C8-C9-F10 60° | 1.73 |
| 3 | O1-C2-C3-C4 -129°; C2-C3-C4-F5 179°; O1-C2-O7-C8 4°; C2-O7-C8-C9 106°; O7-C8-C9-F10 179° | 3.40 |
| 4 | O1-C2-C3-C4 84°; C2-C3-C4-F5 57°; O1-C2-O7-C8 -2°; C2-O7-C8-C9 176°; O7-C8-C9-F10 179° | 9.38 |

17
O=C(CC(F)F)OCC(F)(F)F conformer 1, 0.00 kJ/mol
O 1.398 0.617 -0.760
C 0.516 0.441 0.036
C 0.187 1.355 1.184
C 0.534 2.782 0.850
F 0.385 3.548 1.960
F -0.334 3.251 -0.083
O -0.291 -0.636 0.024
C -0.001 -1.564 -1.013
C -0.958 -2.717 -0.840
F -2.228 -2.327 -0.924
F -0.794 -3.325 0.334
F -0.737 -3.615 -1.804
H 0.779 1.041 2.044
H -0.865 1.284 1.449
H 1.543 2.910 0.468
H -0.153 -1.114 -1.991
H 1.020 -1.931 -0.936

17
O=C(CC(F)F)OCC(F)(F)F conformer 2, 1.73 kJ/mol
O -1.614 -0.659 1.342
C -1.081 -0.013 0.484
C -1.588 1.280 -0.091
C -0.518 2.344 -0.144
F -1.066 3.495 -0.606
F -0.063 2.589 1.113
O 0.075 -0.382 -0.113
C 0.626 -1.593 0.384
C 1.813 -1.915 -0.488
F 2.732 -0.951 -0.456
F 1.459 -2.097 -1.759
F 2.383 -3.042 -0.054
H -2.413 1.633 0.521
H -1.943 1.099 -1.105
H 0.334 2.091 -0.768
H 0.958 -1.474 1.413
H -0.094 -2.405 0.326

17
O=C(CC(F)F)OCC(F)(F)F conformer 3, 3.40 kJ/mol
O 0.398 -0.994 -1.789
C 0.647 -0.673 -0.664
C 1.186 -1.576 0.411
C 0.374 -1.502 1.681
F 0.906 -2.356 2.591
F -0.894 -1.913 1.433
O 0.506 0.590 -0.180
C -0.056 1.545 -1.066
C -1.475 1.834 -0.635
F -2.015 2.740 -1.453
F -1.523 2.321 0.606
F -2.230 0.739 -0.668
H 1.180 -2.598 0.043
H 2.208 -1.279 0.640
H 0.328 -0.511 2.124
H 0.524 2.459 -0.988
H -0.064 1.173 -2.086

17
O=C(CC(F)F)OCC(F)(F)F conformer 4, 9.38 kJ/mol
O -0.255 -1.612 1.095
C 0.091 -0.965 0.146
C 0.229 -1.483 -1.263
C -1.096 -1.469 -1.992
F -1.614 -0.215 -2.000
F -1.991 -2.268 -1.365
O 0.406 0.344 0.212
C 0.249 0.907 1.506
C 0.741 2.330 1.425
F 0.602 2.907 2.622
F 0.055 3.049 0.541
F 2.029 2.391 1.088
H 0.581 -2.511 -1.219
H 0.934 -0.872 -1.820
H -1.005 -1.804 -3.024
H -0.796 0.905 1.806
H 0.839 0.366 2.242

## COc1ccc([C@@H]2O[C@@H]2c2ccc(Cl)cc2)cc1

| conformer | shape | relative energy (kJ/mol) |
| --- | --- | --- |
| 1 | C1-O2-C3-C4 -179°; C5-C6-C7-O8 178°; O8-C9-C10-C11 -166° | 0.00 |
| 2 | C1-O2-C3-C4 -1°; C5-C6-C7-O8 150°; O8-C9-C10-C11 173° | 0.52 |

## COc1ccc([C@@H]2O[C@H]2c2ccc(Cl)cc2)cc1

| conformer | shape | relative energy (kJ/mol) |
| --- | --- | --- |
| 1 | C1-O2-C3-C4 1°; C5-C6-C7-O8 -161°; O8-C9-C10-C11 -165° | 0.00 |
| 2 | C1-O2-C3-C4 -179°; C5-C6-C7-O8 -163°; O8-C9-C10-C11 -166° | 0.08 |
| 3 | C1-O2-C3-C4 180°; C5-C6-C7-O8 -74°; O8-C9-C10-C11 17° | 10.67 |
| 4 | C1-O2-C3-C4 -179°; C5-C6-C7-O8 110°; O8-C9-C10-C11 18° | 10.93 |

## CC#CN1C[C@@H]1CF

| conformer | shape | relative energy (kJ/mol) |
| --- | --- | --- |
| 1 | C5-C6-C7-F8 -157° | 0.00 |
| 2 | C5-C6-C7-F8 -2° | 4.16 |

16
CC#CN1C[C@@H]1CF conformer 1, 0.00 kJ/mol
C -0.604 2.757 1.305
C -0.051 1.435 1.016
C 0.403 0.339 0.804
N 0.940 -0.902 0.630
C 1.610 -1.147 -0.656
C 0.308 -1.789 -0.367
C -0.900 -1.347 -1.120
F -2.042 -1.660 -0.399
H 0.123 3.535 1.079
H -1.496 2.945 0.710
H -0.874 2.841 2.356
H 1.614 -0.323 -1.359
H 2.519 -1.723 -0.591
H 0.301 -2.824 -0.053
H -0.962 -1.866 -2.076
H -0.888 -0.270 -1.280

16
CC#CN1C[C@@H]1CF conformer 2, 4.16 kJ/mol
C 1.786 2.503 -0.299
C 1.328 1.140 -0.042
C 0.959 0.008 0.153
N 0.591 -1.268 0.453
C -0.131 -2.025 -0.584
C -0.857 -1.523 0.603
C -1.843 -0.398 0.486
F -1.915 0.093 -0.805
H 2.187 2.588 -1.307
H 0.965 3.211 -0.205
H 2.567 2.792 0.402
H -0.313 -1.515 -1.517
H 0.142 -3.068 -0.640
H -1.071 -2.212 1.409
H -1.560 0.432 1.135
H -2.835 -0.756 0.759

## O=C(NC1CCCC1)N[C@@H]1CCCSC1

| conformer | shape | relative energy (kJ/mol) |
| --- | --- | --- |
| 1 | O1-C2-N3-C4 -11°; C2-N3-C4-C5 75°; O1-C2-N9-C10 -11°; C2-N9-C10-C11 -77°; N9 on C10 equatorial | 0.00 |
| 2 | O1-C2-N3-C4 -10°; C2-N3-C4-C5 77°; O1-C2-N9-C10 -8°; C2-N9-C10-C11 66°; N9 on C10 equatorial | 3.91 |
| 3 | O1-C2-N3-C4 165°; C2-N3-C4-C5 88°; O1-C2-N9-C10 8°; C2-N9-C10-C11 60°; N9 on C10 equatorial | 5.43 |
| 4 | O1-C2-N3-C4 -5°; C2-N3-C4-C5 76°; O1-C2-N9-C10 -146°; C2-N9-C10-C11 43°; N9 on C10 equatorial | 13.13 |
| 5 | O1-C2-N3-C4 163°; C2-N3-C4-C5 -55°; O1-C2-N9-C10 10°; C2-N9-C10-C11 59°; N9 on C10 equatorial | 13.79 |

## C=CC[C@@H](CCC#N)OC(C)=O

| conformer | shape | relative energy (kJ/mol) |
| --- | --- | --- |
| 1 | C1-C2-C3-C4 -119°; C2-C3-C4-C5 177°; C3-C4-C5-C6 179°; C4-C5-C6-C7 -77°; C3-C4-O9-C10 141° | 0.00 |
| 2 | C1-C2-C3-C4 -117°; C2-C3-C4-C5 69°; C3-C4-C5-C6 -177°; C4-C5-C6-C7 179°; C3-C4-O9-C10 82° | 0.96 |
| 3 | C1-C2-C3-C4 121°; C2-C3-C4-C5 -58°; C3-C4-C5-C6 -176°; C4-C5-C6-C7 64°; C3-C4-O9-C10 80° | 1.91 |
| 4 | C1-C2-C3-C4 118°; C2-C3-C4-C5 -177°; C3-C4-C5-C6 -178°; C4-C5-C6-C7 66°; C3-C4-O9-C10 95° | 2.14 |
| 5 | C1-C2-C3-C4 -118°; C2-C3-C4-C5 178°; C3-C4-C5-C6 -179°; C4-C5-C6-C7 177°; C3-C4-O9-C10 138° | 3.19 |